**Electron affinities of radicals (calculated, isolated molecules, 298.15 K, ±0.02 eV)**

radical	anion	electron affinity (eV)
FC1=C[N]C(C2CC2)=N1	Fc1c[n-]c(C2CC2)n1	2.466
[NH]Cc1nc(C2CC2)cs1	[NH-]Cc1nc(C2CC2)cs1	1.300